# Reaction thermochemistry (computed, gas phase, 298.15 K, from a machine-learned potential, ±3 kJ/mol)

| reaction | type | ΔH (kJ/mol) |
| --- | --- | --- |
| CCc1oc(C(N)=O)cc1CN + chlorine (ClCl) ⇌ CCc1oc(C(N)=O)cc1C(N)Cl + hydrogen chloride (Cl) | chlorination of a saturated carbon | -141 |